## Conformers (calculated, isolated molecules, atoms numbered as in the SMILES, hydrogens last, ±0.1 kcal/mol)

### C#C[C@@H]1COCC[C@H](CCO)C1

conformer  shape                                                         relative energy (kcal/mol)
1          C7-C8-C9-C10 176°; C8-C9-C10-O11 -57°; C9-C10-O11-H26 -179°   0.00
2          C7-C8-C9-C10 71°; C8-C9-C10-O11 60°; C9-C10-O11-H26 63°       0.08
3          C7-C8-C9-C10 73°; C8-C9-C10-O11 -178°; C9-C10-O11-H26 -60°    0.50
4          C7-C8-C9-C10 83°; C8-C9-C10-O11 -65°; C9-C10-O11-H26 -180°    0.63
5          C7-C8-C9-C10 172°; C8-C9-C10-O11 -174°; C9-C10-O11-H26 -177°  0.66

### C#C[C@@H]1COCC[C@@H]2N[C@@H](C#N)O[C@@H]2C1

conformer  shape                    relative energy (kcal/mol)
1          differs in other angles  0.00
2          differs in other angles  0.15
3          differs in other angles  1.07
4          differs in other angles  1.18
5          differs in other angles  3.93

### C#C[C@@H]1COCCN[C@H]1N(CO)C(=O)Nc1cncnc1

conformer  shape                                                                                                                                                                         relative energy (kcal/mol)
1          N8-C9-N10-C11 -143°; C9-N10-C11-O12 -80°; N10-C11-O12-H34 -72°; C9-N10-C13-O14 148°; N10-C13-N15-C16 175°; hydrogen bond O12-H···O14 2.26 Å; hydrogen bond N15-H···N8 1.94 Å  0.00
2          N8-C9-N10-C11 -128°; C9-N10-C11-O12 115°; N10-C11-O12-H34 72°; C9-N10-C13-O14 175°; N10-C13-N15-C16 -176°; hydrogen bond O12-H···O14 2.29 Å; hydrogen bond N15-H···N8 2.01 Å  0.16
3          N8-C9-N10-C11 44°; C9-N10-C11-O12 -90°; N10-C11-O12-H34 54°; C9-N10-C13-O14 -24°; N10-C13-N15-C16 177°; hydrogen bond O12-H···N8 2.27 Å; hydrogen bond N15-H···O12 2.13 Å     0.22
4          N8-C9-N10-C11 -133°; C9-N10-C11-O12 120°; N10-C11-O12-H34 -56°; C9-N10-C13-O14 5°; N10-C13-N15-C16 179°; hydrogen bond N15-H···O12 2.04 Å                                     1.92
5          N8-C9-N10-C11 71°; C9-N10-C11-O12 88°; N10-C11-O12-H34 64°; C9-N10-C13-O14 -148°; N10-C13-N15-C16 38°; hydrogen bond O12-H···O14 2.16 Å                                       3.00

### C#C[C@@H]1CS[C@@H](OC(F)(F)F)[C@@H]1S(=O)(=O)Nc1nnon1

conformer  shape                                                                                                 relative energy (kcal/mol)
1          S5-C6-O7-C8 -94°; C6-O7-C8-F9 -65°; C6-C12-S13-O14 -86°; C12-S13-N16-C17 -60°; S13-N16-C17-N18 175°   0.00
2          S5-C6-O7-C8 -142°; C6-O7-C8-F9 -59°; C6-C12-S13-O14 -86°; C12-S13-N16-C17 -60°; S13-N16-C17-N18 174°  0.14
3          S5-C6-O7-C8 -96°; C6-O7-C8-F9 173°; C6-C12-S13-O14 -42°; C12-S13-N16-C17 60°; S13-N16-C17-N18 -177°   0.72
4          S5-C6-O7-C8 -130°; C6-O7-C8-F9 -58°; C6-C12-S13-O14 -50°; C12-S13-N16-C17 79°; S13-N16-C17-N18 154°   3.16
5          S5-C6-O7-C8 -93°; C6-O7-C8-F9 176°; C6-C12-S13-O14 44°; C12-S13-N16-C17 102°; S13-N16-C17-N18 -36°    3.45

### C#C[C@@H]1CS[C@@H](OC(F)(F)F)[C@H]1S(=O)(=O)Nc1nnon1

conformer  shape                                                                                                   relative energy (kcal/mol)
1          S5-C6-O7-C8 -92°; C6-O7-C8-F9 176°; C6-C12-S13-O14 -49°; C12-S13-N16-C17 59°; S13-N16-C17-N18 -174°     0.00
2          S5-C6-O7-C8 -91°; C6-O7-C8-F9 53°; C6-C12-S13-O14 79°; C12-S13-N16-C17 -67°; S13-N16-C17-N18 -162°      2.13
3          S5-C6-O7-C8 -90°; C6-O7-C8-F9 173°; C6-C12-S13-O14 -161°; C12-S13-N16-C17 -108°; S13-N16-C17-N18 -162°  3.08
4          S5-C6-O7-C8 -91°; C6-O7-C8-F9 53°; C6-C12-S13-O14 -27°; C12-S13-N16-C17 -123°; S13-N16-C17-N18 54°      3.53
5          S5-C6-O7-C8 -136°; C6-O7-C8-F9 66°; C6-C12-S13-O14 43°; C12-S13-N16-C17 -74°; S13-N16-C17-N18 23°       3.94

### C#C[C@@H]1CS[C@H](OC(F)(F)F)[C@@H]1S(=O)(=O)Nc1nnon1

conformer  shape                                                                                                relative energy (kcal/mol)
1          S5-C6-O7-C8 86°; C6-O7-C8-F9 -58°; C6-C12-S13-O14 177°; C12-S13-N16-C17 89°; S13-N16-C17-N18 -153°   0.00
2          S5-C6-O7-C8 86°; C6-O7-C8-F9 -177°; C6-C12-S13-O14 175°; C12-S13-N16-C17 85°; S13-N16-C17-N18 39°    0.46
3          S5-C6-O7-C8 88°; C6-O7-C8-F9 -58°; C6-C12-S13-O14 165°; C12-S13-N16-C17 -90°; S13-N16-C17-N18 16°    0.78
4          S5-C6-O7-C8 101°; C6-O7-C8-F9 -174°; C6-C12-S13-O14 -54°; C12-S13-N16-C17 87°; S13-N16-C17-N18 -48°  2.18